Conformers of O=C(O)/C(=C\F)C1CC1 (calculated, isolated molecules, atoms numbered as in the SMILES, hydrogens last, ±0.1 kcal/mol):

conformer,shape,energy above the lowest (kcal/mol)
1,O1-C2-O3-H10 0°; O1-C2-C4-C5 171°; C2-C4-C7-C8 -82°,0.00
2,O1-C2-O3-H10 0°; O1-C2-C4-C5 14°; C2-C4-C7-C8 149°,0.71
3,O1-C2-O3-H10 179°; O1-C2-C4-C5 -176°; C2-C4-C7-C8 83°,1.42
4,O1-C2-O3-H10 0°; O1-C2-C4-C5 180°; C2-C4-C7-C8 -138°,1.67
5,O1-C2-O3-H10 -179°; O1-C2-C4-C5 178°; C2-C4-C7-C8 -35°,1.72

16
O=C(O)/C(=C\F)C1CC1 conformer 1, 0.00 kcal/mol
O 1.78 -1.58 0.72
C 1.04 -1.53 -0.24
O 0.88 -2.57 -1.08
C 0.26 -0.32 -0.58
C -0.43 -0.15 -1.72
F -0.55 -1.06 -2.67
C 0.31 0.77 0.42
C -0.59 0.71 1.63
C -0.81 1.76 0.58
H 1.45 -3.27 -0.73
H -0.95 0.76 -1.95
H 1.31 1.14 0.62
H -0.17 1.00 2.58
H -1.29 -0.11 1.66
H -1.68 1.65 -0.05
H -0.55 2.78 0.81

16
O=C(O)/C(=C\F)C1CC1 conformer 2, 0.71 kcal/mol
O -0.05 2.89 0.72
C -0.40 1.88 0.17
O -1.09 1.90 -1.00
C -0.17 0.49 0.63
C 0.23 0.24 1.87
F 0.47 1.17 2.78
C -0.42 -0.63 -0.32
C 0.37 -1.91 -0.24
C 0.60 -0.95 -1.37
H -1.20 2.83 -1.22
H 0.38 -0.77 2.25
H -1.45 -0.73 -0.63
H -0.15 -2.83 -0.44
H 1.15 -1.98 0.51
H 1.51 -0.38 -1.36
H 0.24 -1.22 -2.35

16
O=C(O)/C(=C\F)C1CC1 conformer 3, 1.42 kcal/mol
O 1.81 0.30 -1.78
C 0.71 -0.18 -1.81
O 0.13 -0.49 -2.98
C -0.05 -0.45 -0.54
C -1.24 -1.04 -0.47
F -1.94 -1.43 -1.56
C 0.64 -0.03 0.70
C 0.54 1.40 1.14
C -0.12 0.32 1.95
H -0.74 -0.88 -2.83
H -1.77 -1.27 0.44
H 1.61 -0.48 0.83
H -0.10 2.05 0.57
H 1.43 1.87 1.53
H -1.20 0.28 1.93
H 0.32 0.04 2.89

16
O=C(O)/C(=C\F)C1CC1 conformer 4, 1.67 kcal/mol
O 0.72 0.27 2.54
C 1.31 0.12 1.50
O 2.65 0.03 1.44
C 0.63 0.04 0.18
C 1.27 -0.12 -0.98
F 2.59 -0.22 -1.13
C -0.85 0.12 0.23
C -1.71 -0.79 -0.61
C -1.65 0.68 -0.91
H 2.95 0.10 2.36
H 0.75 -0.19 -1.93
H -1.22 0.34 1.22
H -2.61 -1.19 -0.17
H -1.19 -1.46 -1.27
H -1.11 0.99 -1.79
H -2.51 1.28 -0.67